# Enthalpies of homolysis, computed (isolated molecules, 298.15 K, ±0.02 eV)

## COc1ccc(C(C)(C)C)cc1

| bond | radicals formed | enthalpy of homolysis (eV) |
| --- | --- | --- |
| C-O | methyl radical, [CH3] + CC(C)(C)c1ccc([O])cc1 | 2.754 |
| C-C | COc1ccc([C](C)C)cc1 + methyl radical, [CH3] | 3.279 |
| C-H | [CH2]Oc1ccc(C(C)(C)C)cc1 + hydrogen atom, [H] | 4.216 |
| C-C | COc1cc[c]cc1 + tert-butyl radical, C[C](C)C | 4.284 |
| C-O | methoxy radical, C[O] + CC(C)(C)c1cc[c]cc1 | 4.407 |
| C-H | [CH2]C(C)(C)c1ccc(OC)cc1 + hydrogen atom, [H] | 4.416 |
| C-H | COc1c[c]c(C(C)(C)C)cc1 + hydrogen atom, [H] | 4.808 |
| C-H | COc1[c]cc(C(C)(C)C)cc1 + hydrogen atom, [H] | 4.864 |

## COc1ccc(CO)cc1

| bond | radicals formed | enthalpy of homolysis (eV) |
| --- | --- | --- |
| C-O | methyl radical, [CH3] + [O]c1ccc(CO)cc1 | 2.791 |
| C-O | [CH2]c1ccc(OC)cc1 + hydroxyl radical, [OH] | 3.513 |
| C-H | COc1ccc([CH]O)cc1 + hydrogen atom, [H] | 3.634 |
| C-H | [CH2]Oc1ccc(CO)cc1 + hydrogen atom, [H] | 4.230 |
| C-C | COc1cc[c]cc1 + [CH2]O | 4.333 |
| C-O | methoxy radical, C[O] + OCc1cc[c]cc1 | 4.413 |
| O-H | COc1ccc(C[O])cc1 + hydrogen atom, [H] | 4.556 |
| C-H | COc1[c]cc(CO)cc1 + hydrogen atom, [H] | 4.870 |
| C-H | COc1c[c]c(CO)cc1 + hydrogen atom, [H] | 4.882 |

## COc1ccc(Cc2ccccc2)cc1

| bond | radicals formed | enthalpy of homolysis (eV) |
| --- | --- | --- |
| C-O | methyl radical, [CH3] + [O]c1ccc(Cc2ccccc2)cc1 | 2.760 |
| C-H | COc1ccc([CH]c2ccccc2)cc1 + hydrogen atom, [H] | 3.581 |
| C-C | [CH2]c1ccc(OC)cc1 + phenyl radical, [c]1ccccc1 | 3.906 |
| C-C | COc1cc[c]cc1 + benzyl radical, [CH2]c1ccccc1 | 3.960 |
| C-H | [CH2]Oc1ccc(Cc2ccccc2)cc1 + hydrogen atom, [H] | 4.227 |
| C-O | methoxy radical, C[O] + [c]1ccc(Cc2ccccc2)cc1 | 4.412 |
| C-H | COc1c[c]c(Cc2ccccc2)cc1 + hydrogen atom, [H] | 4.872 |
| C-H | COc1ccc(Cc2c[c]ccc2)cc1 + hydrogen atom, [H] | 4.874 |
| C-H | COc1[c]cc(Cc2ccccc2)cc1 + hydrogen atom, [H] | 4.876 |
| C-H | COc1ccc(Cc2[c]cccc2)cc1 + hydrogen atom, [H] | 4.880 |
| C-H | COc1ccc(Cc2cc[c]cc2)cc1 + hydrogen atom, [H] | 4.894 |

## COc1ccc(Cl)cc1

| bond | radicals formed | enthalpy of homolysis (eV) |
| --- | --- | --- |
| C-O | methyl radical, [CH3] + [O]c1ccc(Cl)cc1 | 2.785 |
| C-Cl | COc1cc[c]cc1 + chlorine atom, [Cl] | 4.230 |
| C-H | [CH2]Oc1ccc(Cl)cc1 + hydrogen atom, [H] | 4.240 |
| C-O | methoxy radical, C[O] + Clc1cc[c]cc1 | 4.424 |
| C-H | COc1[c]cc(Cl)cc1 + hydrogen atom, [H] | 4.892 |
| C-H | COc1c[c]c(Cl)cc1 + hydrogen atom, [H] | 4.951 |

## COc1ccc(N(C)C)cc1

| bond | radicals formed | enthalpy of homolysis (eV) |
| --- | --- | --- |
| C-O | methyl radical, [CH3] + CN(C)c1ccc([O])cc1 | 2.467 |
| C-N | C[N]c1ccc(OC)cc1 + methyl radical, [CH3] | 2.894 |
| C-H | [CH2]N(C)c1ccc(OC)cc1 + hydrogen atom, [H] | 3.895 |
| C-N | COc1cc[c]cc1 + C[N]C | 4.057 |
| C-H | [CH2]Oc1ccc(N(C)C)cc1 + hydrogen atom, [H] | 4.199 |
| C-O | methoxy radical, C[O] + CN(C)c1cc[c]cc1 | 4.383 |
| C-H | COc1c[c]c(N(C)C)cc1 + hydrogen atom, [H] | 4.814 |
| C-H | COc1[c]cc(N(C)C)cc1 + hydrogen atom, [H] | 4.865 |

## COc1ccc(N)cc1

| bond | radicals formed | enthalpy of homolysis (eV) |
| --- | --- | --- |
| C-O | methyl radical, [CH3] + Nc1ccc([O])cc1 | 2.505 |
| N-H | COc1ccc([NH])cc1 + hydrogen atom, [H] | 3.799 |
| C-H | [CH2]Oc1ccc(N)cc1 + hydrogen atom, [H] | 4.203 |
| C-O | methoxy radical, C[O] + Nc1cc[c]cc1 | 4.373 |
| C-N | COc1cc[c]cc1 + amino radical, [NH2] | 4.474 |
| C-H | COc1[c]cc(N)cc1 + hydrogen atom, [H] | 4.876 |
| C-H | COc1c[c]c(N)cc1 + hydrogen atom, [H] | 4.899 |